# Computed bond strengths (gas phase, 298.15 K, ±3 kJ/mol)

## CC(=O)Nc1cc2ccc(C)cc2o1

bond: radicals formed | bond dissociation enthalpy (kJ/mol)
C-C: methyl radical ([CH3]) + Cc1ccc2cc(N[C]=O)oc2c1 | 375
C-N: acetyl radical (C[C]=O) + Cc1ccc2cc([NH])oc2c1 | 298
C-N: CC([NH])=O + Cc1ccc2c[c]oc2c1 | 495
C-C: CC(=O)Nc1cc2cc[c]cc2o1 + methyl radical ([CH3]) | 432
C-H: [CH2]C(=O)Nc1cc2ccc(C)cc2o1 + hydrogen atom ([H]) | 408
N-H: CC(=O)[N]c1cc2ccc(C)cc2o1 + hydrogen atom ([H]) | 358
C-H: CC(=O)Nc1[c]c2ccc(C)cc2o1 + hydrogen atom ([H]) | 509
C-H: CC(=O)Nc1cc2[c]cc(C)cc2o1 + hydrogen atom ([H]) | 475
C-H: CC(=O)Nc1cc2c[c]c(C)cc2o1 + hydrogen atom ([H]) | 473
C-H: [CH2]c1ccc2cc(NC(C)=O)oc2c1 + hydrogen atom ([H]) | 369
C-H: CC(=O)Nc1cc2ccc(C)[c]c2o1 + hydrogen atom ([H]) | 480

## CC(=O)Nc1cc2ccc(C3CC3)cc2o1

C-C: methyl radical ([CH3]) + O=[C]Nc1cc2ccc(C3CC3)cc2o1 | 375
C-N: acetyl radical (C[C]=O) + [NH]c1cc2ccc(C3CC3)cc2o1 | 297
C-N: CC([NH])=O + [c]1cc2ccc(C3CC3)cc2o1 | 495
C-C: CC(=O)Nc1cc2cc[c]cc2o1 + [CH]1CC1 | 472
C-H: [CH2]C(=O)Nc1cc2ccc(C3CC3)cc2o1 + hydrogen atom ([H]) | 408
N-H: CC(=O)[N]c1cc2ccc(C3CC3)cc2o1 + hydrogen atom ([H]) | 356
C-H: CC(=O)Nc1[c]c2ccc(C3CC3)cc2o1 + hydrogen atom ([H]) | 509
C-H: CC(=O)Nc1cc2[c]cc(C3CC3)cc2o1 + hydrogen atom ([H]) | 475
C-H: CC(=O)Nc1cc2c[c]c(C3CC3)cc2o1 + hydrogen atom ([H]) | 474
C-H: CC(=O)Nc1cc2ccc([C]3CC3)cc2o1 + hydrogen atom ([H]) | 404
C-H: CC(=O)Nc1cc2ccc(C3[CH]C3)cc2o1 + hydrogen atom ([H]) | 455
C-H: CC(=O)Nc1cc2ccc(C3CC3)[c]c2o1 + hydrogen atom ([H]) | 479

## CC(=O)Nc1cc2ccc(C=O)cc2o1

C-C: methyl radical ([CH3]) + O=[C]Nc1cc2ccc(C=O)cc2o1 | 377
C-N: acetyl radical (C[C]=O) + [NH]c1cc2ccc(C=O)cc2o1 | 305
C-N: CC([NH])=O + O=Cc1ccc2c[c]oc2c1 | 498
C-C: CC(=O)Nc1cc2cc[c]cc2o1 + formyl radical ([CH]=O) | 421
C-H: [CH2]C(=O)Nc1cc2ccc(C=O)cc2o1 + hydrogen atom ([H]) | 408
N-H: CC(=O)[N]c1cc2ccc(C=O)cc2o1 + hydrogen atom ([H]) | 368
C-H: CC(=O)Nc1[c]c2ccc(C=O)cc2o1 + hydrogen atom ([H]) | 508
C-H: CC(=O)Nc1cc2[c]cc(C=O)cc2o1 + hydrogen atom ([H]) | 475
C-H: CC(=O)Nc1cc2c[c]c(C=O)cc2o1 + hydrogen atom ([H]) | 482
C-H: CC(=O)Nc1cc2ccc([C]=O)cc2o1 + hydrogen atom ([H]) | 380
C-H: CC(=O)Nc1cc2ccc(C=O)[c]c2o1 + hydrogen atom ([H]) | 484